Geometry (calculated, gas phase, Å, at the energy minimum)

C#C[C@H]1C[C@H](F)C(=O)O1, C6H5FO2:

14
C6H5FO2
H -0.1027 0.4112 1.7265
O -0.0753 1.1152 -1.0870
H 3.6918 -0.9430 0.0494
C -0.6999 1.5744 0.0295
C 1.5533 -0.5509 -0.5893
H -1.8140 -0.9402 -0.3862
O -1.0195 2.7099 0.1806
H -0.0248 -0.7254 -1.9625
C 0.1646 -0.3049 -0.9790
C -0.8373 -0.7957 0.0730
F -2.1004 0.5200 1.6439
C -0.9059 0.4047 0.9882
H -0.5173 -1.7118 0.5577
C 2.6873 -0.7635 -0.2446

Rotational constants (GHz): 2.870, 1.277, 1.059

C#C[C@H]1C[C@@H](F)C(=O)O1, C6H5FO2:

14
C6H5FO2
H 0.5781 -1.0844 -1.2112
H 0.1163 1.5102 0.3266
F 1.1135 0.6514 2.4818
C -0.0809 -0.3693 -0.7153
C -1.6580 0.7623 -2.5306
H 1.6375 0.9496 -0.4021
O -0.8635 -1.1034 0.2548
C -0.3146 -0.9823 1.4909
O -0.7813 -1.4752 2.4678
H -2.2816 1.2175 -3.2596
C -0.9617 0.2376 -1.7009
H 1.8124 -0.8122 1.3133
C 0.9541 -0.1402 1.3796
C 0.7297 0.6382 0.1048

Rotational constants (GHz): 3.339, 1.141, 0.920